**Tautomeric equilibria (computed, isolated molecules, 298.15 K, ±0.016 to 0.04 eV)**

{"tautomer_a": "CC(O)=NC(N)C(=O)OCC(F)(F)F", "tautomer_b": "CC(=O)NC(N)C(=O)OCC(F)(F)F", "delta_h_a_to_b_ev": -0.449, "delta_g_a_to_b_ev": -0.498}
{"tautomer_a": "CC(=O)NC(=N)C(O)OCC(F)(F)F", "tautomer_b": "CC(=O)NC(N)C(=O)OCC(F)(F)F", "delta_h_a_to_b_ev": -0.441, "delta_g_a_to_b_ev": -0.493}
{"tautomer_a": "CC(O)=NC(N)=C(O)OCC(F)(F)F", "tautomer_b": "CC(=O)NC(N)C(=O)OCC(F)(F)F", "delta_h_a_to_b_ev": -1.192, "delta_g_a_to_b_ev": -1.251}
{"tautomer_a": "C=C(O)NC(N)=C(O)OCC(F)(F)F", "tautomer_b": "CC(=O)NC(N)C(=O)OCC(F)(F)F", "delta_h_a_to_b_ev": -2.046, "delta_g_a_to_b_ev": -2.092}
{"tautomer_a": "CN(CCNc1cccnc1)C1=C(N=O)NC=CN1", "tautomer_b": "CN(CCNc1cccnc1)c1nccnc1NO", "delta_h_a_to_b_ev": -1.056, "delta_g_a_to_b_ev": -1.048}
{"tautomer_a": "CN(CCNc1cccnc1)c1ncc[nH]c1=NO", "tautomer_b": "CN(CCNc1cccnc1)c1nccnc1NO", "delta_h_a_to_b_ev": -0.085, "delta_g_a_to_b_ev": -0.040}
{"tautomer_a": "C=CCC(C)=C(O)O", "tautomer_b": "C=CCC(C)C(=O)O", "delta_h_a_to_b_ev": -1.037, "delta_g_a_to_b_ev": -1.036}
{"tautomer_a": "C=C(O)c1cccc(S(=O)(=O)NCC(=O)OC)c1", "tautomer_b": "COC(=O)CNS(=O)(=O)c1cccc(C(C)=O)c1", "delta_h_a_to_b_ev": -0.572, "delta_g_a_to_b_ev": -0.584}
{"tautomer_a": "C=C(O)c1cccc(S(=O)(=O)NC=C(O)OC)c1", "tautomer_b": "COC(=O)CNS(=O)(=O)c1cccc(C(C)=O)c1", "delta_h_a_to_b_ev": -1.653, "delta_g_a_to_b_ev": -1.654}
{"tautomer_a": "COC(O)=CNS(=O)(=O)c1cccc(C(C)=O)c1", "tautomer_b": "COC(=O)CNS(=O)(=O)c1cccc(C(C)=O)c1", "delta_h_a_to_b_ev": -1.118, "delta_g_a_to_b_ev": -1.106}
{"tautomer_a": "C#Cc1cccc(C(O)=Cc2ccccc2)c1", "tautomer_b": "C#Cc1cccc(C(=O)Cc2ccccc2)c1", "delta_h_a_to_b_ev": -0.307, "delta_g_a_to_b_ev": -0.301}
{"tautomer_a": "CC(O)=NCNS(=O)(=O)c1cccc(CO)c1", "tautomer_b": "CC(=O)NCNS(=O)(=O)c1cccc(CO)c1", "delta_h_a_to_b_ev": -0.621, "delta_g_a_to_b_ev": -0.573}
{"tautomer_a": "C=C(O)NCNS(=O)(=O)c1cccc(CO)c1", "tautomer_b": "CC(=O)NCNS(=O)(=O)c1cccc(CO)c1", "delta_h_a_to_b_ev": -1.082, "delta_g_a_to_b_ev": -1.034}
{"tautomer_a": "OCCC1CCCC1Oc1c[nH]nn1", "tautomer_b": "OCCC1CCCC1Oc1cnn[nH]1", "delta_h_a_to_b_ev": 0.196, "delta_g_a_to_b_ev": 0.169}
{"tautomer_a": "OCCC1CCCC1Oc1cn[nH]n1", "tautomer_b": "OCCC1CCCC1Oc1cnn[nH]1", "delta_h_a_to_b_ev": 0.349, "delta_g_a_to_b_ev": 0.324}
{"tautomer_a": "Cc1cc(S(=O)(=O)C2CCCCC2)ccc1C(=N)O", "tautomer_b": "Cc1cc(S(=O)(=O)C2CCCCC2)ccc1C(N)=O", "delta_h_a_to_b_ev": -0.520, "delta_g_a_to_b_ev": -0.533}
{"tautomer_a": "COC(O)=COC=CN(C)C", "tautomer_b": "COC(=O)COC=CN(C)C", "delta_h_a_to_b_ev": -1.066, "delta_g_a_to_b_ev": -1.052}
{"tautomer_a": "CC=C1C=CNC(CN)=N1", "tautomer_b": "CCc1ccnc(CN)n1", "delta_h_a_to_b_ev": -0.679, "delta_g_a_to_b_ev": -0.679}
{"tautomer_a": "CC(C)CSC1=CC(=O)CN1", "tautomer_b": "CC(C)CSc1cc(O)c[nH]1", "delta_h_a_to_b_ev": 0.047, "delta_g_a_to_b_ev": 0.023}
{"tautomer_a": "CC(C)CSC1=NCC(=O)C1", "tautomer_b": "CC(C)CSc1cc(O)c[nH]1", "delta_h_a_to_b_ev": 0.131, "delta_g_a_to_b_ev": 0.117}
{"tautomer_a": "CC(C)CSC1=NCC(O)=C1", "tautomer_b": "CC(C)CSc1cc(O)c[nH]1", "delta_h_a_to_b_ev": -0.160, "delta_g_a_to_b_ev": -0.189}
{"tautomer_a": "CC(C)CSC1=NC=C(O)C1", "tautomer_b": "CC(C)CSc1cc(O)c[nH]1", "delta_h_a_to_b_ev": -0.391, "delta_g_a_to_b_ev": -0.416}
{"tautomer_a": "COC(=O)c1cc(N(C)C)[nH]c(=O)c1", "tautomer_b": "COC(=O)c1cc(O)nc(N(C)C)c1", "delta_h_a_to_b_ev": -0.205, "delta_g_a_to_b_ev": -0.209}